## Conformers of CP(C)c1nc(C(=O)O[C@H]2C[C@@H](NN)[C@](C)(CCO)C2)n[nH]1 (computed, isolated molecules, atoms numbered as in the SMILES, hydrogens last, machine-learned potential, ±0.4 kJ/mol)

conformer: shape | ΔE (kJ/mol)
1: C1-P2-C4-N5 53°; N5-C6-C7-O8 4°; C6-C7-O9-C10 -179°; C7-O9-C10-C11 74°; C11-C12-N13-N14 43° | 0.0
2: C1-P2-C4-N5 46°; N5-C6-C7-O8 176°; C6-C7-O9-C10 -180°; C7-O9-C10-C11 73°; C11-C12-N13-N14 -67°; hydrogen bond N13-H···O19 2.02 Å | 4.7
3: C1-P2-C4-N5 -47°; N5-C6-C7-O8 10°; C6-C7-O9-C10 -177°; C7-O9-C10-C11 79°; C11-C12-N13-N14 -67°; hydrogen bond N13-H···O19 2.02 Å | 7.0
4: C1-P2-C4-N5 52°; N5-C6-C7-O8 5°; C6-C7-O9-C10 -178°; C7-O9-C10-C11 74°; C11-C12-N13-N14 -70° | 9.5
5: C1-P2-C4-N5 -155°; N5-C6-C7-O8 -178°; C6-C7-O9-C10 180°; C7-O9-C10-C11 167°; C11-C12-N13-N14 -67° | 10.6